## Proton affinities of CC(C)N1CCC(O)CC1 (calculated, isolated molecules, 298.15 K, machine-learned potential, ±0.5 kcal/mol)

{"ion_formed": "CC(C)[NH+]1CCC(O)CC1", "atom": "N", "proton_affinity_kcal_per_mol": 236.8}